Computed isomers (gas phase, 298.15 K, from a machine-learned potential, ±0.3 kcal/mol):

C5H7F2N

isomer: ΔH relative to the lowest isomer listed (kcal/mol)
N[C@@H]1C=C(C(F)F)C1: 34.6
FC/C=C/C=N/CF: 28.1
N#CC[C@@H](F)CCF: 7.4
N#CCCCC(F)F: 0.0
CC[C@@H](C#N)C(F)F: 2.3
N#C[C@@H](CF)CCF: 11.0

C13H18N6O3S

O=S(=O)([C@@H]1CCCc2n[nH]nc2NC1)[C@H]1NCCc2ncoc21: 1.6
O=S(=O)([C@@H]1CCCc2n[nH]nc2NC1)[C@@H]1NCCc2ncoc21: 0.0

C8H12O3S

C=C[C@@H](S)OC/C=C/CC(=O)O: 0.0
C=C[C@@H](S)OC/C=C\CC(=O)O: 0.2